Geometry and vibrations, calculated (isolated molecules, Å, at the energy minimum):

**C[C@@H](CB(O)O)OC(=O)Cc1ccc(N)cc1, C11H16BNO4**

Frequencies (harmonic, cm-1): 7, 28, 39, 53, 72, 82, 109, 132, 156, 214, 245, 269, 272, 285, 318, 358, 383, 397, 414, 420, 438, 472, 505, 537, 602, 611, 635, 645, 654, 678, 699, 744, 765, 800, 832, 839, 848, 862, 880, 933, 950, 954, 971, 985, 1025, 1035, 1040, 1060, 1070, 1095, 1146, 1158, 1190, 1200, 1229, 1233, 1273, 1287, 1309, 1326, 1346, 1356, 1361, 1393, 1413, 1420, 1436, 1454, 1468, 1475, 1496, 1514, 1562, 1634, 1659, 1678, 1792, 3031, 3043, 3060, 3089, 3091, 3120, 3122, 3143, 3164, 3170, 3182, 3187, 3569, 3670, 3785, 3851
Zero-point energy: 7.346 eV
Entropy at 298.15 K (vibrations below 60 cm^-1 counted as 60): 557.4 J/(mol K)
Rotational constants (GHz): 0.574, 0.370, 0.262

33
C[C@@H](CB(O)O)OC(=O)Cc1ccc(N)cc1 C11H16BNO4
C 0.0031 2.5189 2.0034
C -1.8174 -1.5488 -0.4218
O 1.8617 0.0426 -0.1559
H 0.8643 1.2852 3.5335
C 1.5567 -2.1300 -1.5694
C -1.5025 0.2338 1.3314
H 0.9469 -0.1330 0.0898
H 4.0801 -0.0004 -0.9802
O -2.5535 -2.0235 -1.2472
C -0.9229 2.5570 0.9577
H -3.3298 -0.8122 0.8367
O 3.6658 -0.7543 -1.4058
H -1.0613 3.4746 0.4006
H -2.3666 1.4800 -0.1894
C -2.2604 -0.9966 0.9163
B 2.3650 -0.8856 -1.0149
C -0.5864 0.2065 2.3786
H 1.5838 3.4756 2.8342
H 0.2583 0.1046 -2.5887
C 0.1555 1.3311 2.7171
C -1.6607 1.4302 0.6309
H -1.2444 -0.7169 -3.0560
O -0.4841 -1.4606 -0.5661
C -0.1780 -0.8481 -2.8902
H 0.2825 -1.1560 -3.8281
H -0.4403 -0.7099 2.9362
H -0.4259 -2.8289 -2.1014
C 0.0785 -1.9023 -1.8328
N 0.7150 3.6643 2.3632
H 0.8474 4.3183 1.6100
H -2.1187 -1.7900 1.6522
H 2.0231 -2.4770 -2.4928
H 1.6652 -2.9484 -0.8508

**C[C@@H](CBr)OC(=O)C[SiH3], C5H11BrO2Si**

Frequencies (harmonic, cm-1): 11, 43, 49, 110, 115, 159, 180, 205, 237, 290, 406, 434, 475, 529, 548, 632, 687, 716, 806, 826, 880, 900, 937, 943, 964, 968, 995, 1059, 1114, 1128, 1168, 1188, 1232, 1258, 1295, 1372, 1394, 1414, 1451, 1473, 1496, 1508, 1789, 2259, 2270, 2280, 3047, 3075, 3096, 3104, 3128, 3143, 3144, 3172
Zero-point energy: 4.160 eV
Entropy at 298.15 K (vibrations below 60 cm^-1 counted as 60): 459.5 J/(mol K)
Rotational constants (GHz): 1.079, 0.627, 0.430

20
C[C@@H](CBr)OC(=O)C[SiH3] C5H11BrO2Si
C 0.5161 0.3801 -1.0071
O 1.6082 0.8782 -0.9101
C -0.0762 -0.1783 -2.2585
H 0.2315 2.4051 2.5245
C -0.5310 -0.2411 2.3382
H 1.2473 0.4424 1.3466
H -1.1429 0.0401 -2.2965
H 1.5603 -2.3931 -2.1854
H -1.1966 2.2741 1.4839
H -0.6644 -2.7054 -1.3071
C -0.1245 2.0907 1.5445
Si 0.1371 -2.0509 -2.3542
H 0.3809 2.6852 0.7874
H -0.3250 -2.4949 -3.6828
Br -0.0144 -2.1042 2.1763
C 0.1739 0.6213 1.3218
H 0.4224 0.2797 -3.1098
H -0.2692 0.0620 3.3467
H -1.6081 -0.2068 2.2047
O -0.3253 0.2159 0.0369

**C[C@@H](CBr)OC(=O)Cc1cccs1, C9H11BrO2S**

Frequencies (harmonic, cm-1): 9, 20, 30, 61, 94, 111, 183, 188, 225, 258, 266, 320, 373, 436, 454, 493, 547, 580, 634, 692, 709, 715, 758, 805, 840, 852, 872, 874, 916, 918, 959, 992, 1061, 1073, 1090, 1097, 1130, 1181, 1208, 1235, 1267, 1272, 1297, 1331, 1374, 1392, 1397, 1427, 1475, 1476, 1478, 1500, 1507, 1578, 1797, 3053, 3078, 3098, 3106, 3136, 3145, 3148, 3178, 3211, 3227, 3256
Zero-point energy: 5.050 eV
Entropy at 298.15 K (vibrations below 60 cm^-1 counted as 60): 499.7 J/(mol K)
Rotational constants (GHz): 0.873, 0.243, 0.226

24
C[C@@H](CBr)OC(=O)Cc1cccs1 C9H11BrO2S
H -0.9655 2.5759 0.9542
C -0.5316 -1.9666 -0.4120
C 0.7225 2.1341 -0.2902
H 0.1391 1.7476 -1.1186
O -2.1461 0.8710 -0.2049
C -1.4204 0.1645 0.4437
C 0.4280 -2.8505 -2.3363
C -1.5225 -1.3408 0.5253
C 0.7694 2.3739 2.2344
H 1.1006 3.4072 2.1645
H -2.5290 -1.6222 0.2281
H 0.4664 -3.2008 -3.3557
C -0.0397 2.0071 1.0153
H 2.5062 -3.1934 -1.7011
O -0.3689 0.6054 1.1581
H -1.3449 -1.6615 1.5504
C 1.5048 -2.8551 -1.4974
C -0.7415 -2.3376 -1.7116
Br 1.0700 3.9972 -0.7044
H 1.6435 1.7281 2.3091
S 1.1036 -2.2356 0.0471
H 0.1702 2.2557 3.1342
H -1.7000 -2.2394 -2.1989
H 1.6858 1.6357 -0.2333

**C[C@@H](CC#N)OC(=O)CC=O, C7H9NO3**

Frequencies (harmonic, cm-1): 32, 49, 67, 98, 127, 145, 184, 201, 234, 296, 367, 380, 408, 466, 542, 554, 640, 730, 842, 856, 890, 913, 932, 975, 1014, 1042, 1102, 1140, 1171, 1195, 1266, 1292, 1319, 1344, 1393, 1399, 1419, 1424, 1456, 1469, 1495, 1508, 1781, 1813, 2303, 2954, 3050, 3067, 3069, 3095, 3121, 3123, 3131, 3153
Zero-point energy: 4.217 eV
Entropy at 298.15 K (vibrations below 60 cm^-1 counted as 60): 454.8 J/(mol K)
Rotational constants (GHz): 1.723, 0.675, 0.599

20
C[C@@H](CC#N)OC(=O)CC=O C7H9NO3
O 0.4637 -2.1032 -0.0790
C 0.1366 0.2947 -1.2071
C 0.4101 -1.1945 2.1445
H 0.4745 1.9395 -2.5392
O -1.9832 -1.0148 2.0389
O 0.2575 0.1212 0.2166
H -0.1043 2.4135 -0.9420
C -0.9880 -1.1084 2.7105
H -1.3865 0.2016 -2.7144
N 3.0267 2.1640 -0.7123
H -1.9682 0.7080 -1.1173
C 0.5596 1.7318 -1.4733
C 0.3905 -1.1455 0.6425
C -1.2886 0.0379 -1.6418
H 0.8208 -0.3997 -1.6923
H -1.0457 -1.1417 3.8109
C 1.9360 1.9853 -1.0496
H 0.9968 -0.3705 2.5531
H 0.8604 -2.1310 2.4716
H -1.5687 -0.9882 -1.4203

**C[C@@H](CC#N)OC(=O)CCF, C7H10FNO2**

Frequencies (harmonic, cm-1): 21, 44, 54, 111, 131, 154, 170, 241, 279, 300, 368, 378, 401, 423, 497, 597, 674, 697, 826, 887, 894, 908, 924, 970, 1030, 1072, 1077, 1114, 1124, 1186, 1221, 1258, 1262, 1289, 1333, 1375, 1392, 1415, 1431, 1434, 1463, 1478, 1497, 1511, 1516, 1794, 2300, 3053, 3062, 3074, 3080, 3095, 3129, 3132, 3135, 3145, 3146
Zero-point energy: 4.561 eV
Entropy at 298.15 K (vibrations below 60 cm^-1 counted as 60): 453.7 J/(mol K)
Rotational constants (GHz): 2.157, 0.541, 0.506

21
C[C@@H](CC#N)OC(=O)CCF C7H10FNO2
C 0.7658 -2.6380 2.0561
C -2.1092 1.5527 -1.1677
N -2.9775 1.1943 -1.8411
F 2.1084 -2.5361 1.7202
H -0.8440 3.0625 -0.4821
C -0.9947 1.9939 -0.3293
C 0.3020 1.2562 -0.6611
H 0.8831 2.4724 -2.3242
H -1.1204 -2.2209 1.1528
H 0.6141 -2.0908 2.9837
H 1.6611 0.8853 -2.2750
H 1.0679 1.6125 0.0260
C 0.7298 1.4178 -2.0994
O 0.1307 -0.1569 -0.4458
C 0.1421 -0.5647 0.8343
H 0.1683 -2.5322 -0.0086
H -0.0319 1.0244 -2.7702
H -1.2487 1.8384 0.7171
C -0.0623 -2.0542 0.9398
H 0.5397 -3.6925 2.1996
O 0.2757 0.1758 1.7748